# Calculated isomers (isolated molecules, 298.15 K)

## C5H6F2N2Si (±0.5 kcal/mol)

isomer	relative enthalpy (kcal/mol)
FC(F)c1nccc([SiH3])n1	0.3
FC(F)c1ccnc([SiH3])n1	0.0

## C4H9FO2Si (±0.4 kcal/mol)

isomer	relative enthalpy (kcal/mol)
CC(=O)OC[SiH2]CF	11.8
COC(=O)[SiH2]CCF	11.5
COC(=O)C[SiH2]CF	8.9
O=C(O)CC[SiH2]CF	0.0

## C15H20N2O2S (±0.3 kcal/mol)

isomer	relative enthalpy (kcal/mol)
CC(=O)[C@H](C(=O)c1csnn1)[C@H]1CC[C@H]2CCC[C@@H]2C1	1.5
CC(=O)[C@H](C(=O)c1csnn1)[C@H]1CC[C@@H]2CCC[C@@H]2C1	0.6
CC(=O)[C@H](C(=O)c1csnn1)[C@H]1CC[C@H]2CCC[C@H]2C1	0.6
CC(=O)[C@H](C(=O)c1csnn1)[C@H]1CC[C@@H]2CCC[C@H]2C1	0.0

## C4H6F3NO2 (±0.5 kcal/mol)

isomer	relative enthalpy (kcal/mol)
FC(F)(F)ON1CCCO1	80.0
CO[C@H](CC(F)(F)F)N=O	75.2
C[C@H](C[N+](=O)[O-])C(F)(F)F	68.3
C[C@H](CC(F)(F)F)[N+](=O)[O-]	67.1
OCC/N=C\OC(F)(F)F	29.2
NC[C@H](C=O)OC(F)(F)F	25.1
FC(F)(F)O[C@H]1NCCO1	21.8
CN(C=O)COC(F)(F)F	13.4
O=C(O)CNCC(F)(F)F	5.1
CC(=O)NCOC(F)(F)F	3.4
CNC(=O)OCC(F)(F)F	2.2
NC(=O)CCOC(F)(F)F	0.0

## C6H7N7O3 (±0.7 kcal/mol)

isomer	relative enthalpy (kcal/mol)
COC(=O)O/N=C(\NN)c1cnnn1C#N	48.6
NN(C(=O)O)c1cnc2nn[nH]c2c1NO	9.4
CCOc1nnc(C(=O)Nc2nnno2)[nH]1	0.0

## C7H12O2S (±0.2 kcal/mol)

isomer	relative enthalpy (kcal/mol)
CS(=O)(=O)[C@H]1C[C@H]2CC[C@H]21	1.1
CS(=O)(=O)[C@H]1C[C@@H]2CC[C@@H]21	0.0